## Reaction enthalpies from bond strengths, calculated (isolated molecules, 298.15 K, bond dissociation enthalpies in kJ/mol, machine-learned potential, ±2 kJ/mol)

CC(C)C=C[N+](=O)[O-] + water, O → 2-propanol, CC(C)O + C=C[N+](=O)[O-]
Broken: C-C in CC(C)C=C[N+](=O)[O-] 433, O-H in water, O 496
Formed: C-O in 2-propanol, CC(C)O 399, C-H in C=C[N+](=O)[O-] 477
ΔH = 929 - 876 = 53 kJ/mol